## Bond dissociation enthalpies, computed (isolated molecules, 298.15 K, machine-learned potential, ±0.02 eV)

### C=CC1CCCCC1N(C)C

| bond | radicals formed | bond dissociation enthalpy (eV) |
| --- | --- | --- |
| C-H | [CH]=CC1CCCCC1N(C)C + hydrogen atom, [H] | 4.807 |
| C-H | C=[C]C1CCCCC1N(C)C + hydrogen atom, [H] | 4.702 |
| C-H | C=CC1CCC[CH]C1N(C)C + hydrogen atom, [H] | 4.316 |
| C-H | C=CC1[CH]CCCC1N(C)C + hydrogen atom, [H] | 4.313 |
| C-C | vinyl radical, [CH]=C + CN(C)C1[CH]CCCC1 | 4.305 |
| C-H | C=CC1C[CH]CCC1N(C)C + hydrogen atom, [H] | 4.292 |
| C-H | C=CC1CC[CH]CC1N(C)C + hydrogen atom, [H] | 4.285 |
| C-H | C=CC1CCCC[C]1N(C)C + hydrogen atom, [H] | 4.020 |
| C-H | [CH2]N(C)C1CCCCC1C=C + hydrogen atom, [H] | 3.957 |
| C-H | C=C[C]1CCCCC1N(C)C + hydrogen atom, [H] | 3.668 |
| C-N | C=CC1[CH]CCCC1 + C[N]C | 3.361 |
| C-N | C=CC1CCCCC1[N]C + methyl radical, [CH3] | 3.305 |

### C=CC1CCCCC1O

| bond | radicals formed | bond dissociation enthalpy (eV) |
| --- | --- | --- |
| C-H | [CH]=CC1CCCCC1O + hydrogen atom, [H] | 4.828 |
| C-H | C=[C]C1CCCCC1O + hydrogen atom, [H] | 4.680 |
| O-H | C=CC1CCCCC1[O] + hydrogen atom, [H] | 4.659 |
| C-C | vinyl radical, [CH]=C + OC1[CH]CCCC1 | 4.414 |
| C-H | C=CC1CCC[CH]C1O + hydrogen atom, [H] | 4.340 |
| C-H | C=CC1[CH]CCCC1O + hydrogen atom, [H] | 4.302 |
| C-H | C=CC1C[CH]CCC1O + hydrogen atom, [H] | 4.301 |
| C-H | C=CC1CC[CH]CC1O + hydrogen atom, [H] | 4.295 |
| C-O | C=CC1[CH]CCCC1 + hydroxyl radical, [OH] | 4.233 |
| C-H | C=CC1CCCC[C]1O + hydrogen atom, [H] | 4.077 |
| C-H | C=C[C]1CCCCC1O + hydrogen atom, [H] | 3.716 |

### C=CC1CCCCC1OC

| bond | radicals formed | bond dissociation enthalpy (eV) |
| --- | --- | --- |
| C-H | [CH]=CC1CCCCC1OC + hydrogen atom, [H] | 4.791 |
| C-H | C=[C]C1CCCCC1OC + hydrogen atom, [H] | 4.694 |
| C-H | C=CC1[CH]CCCC1OC + hydrogen atom, [H] | 4.329 |
| C-C | vinyl radical, [CH]=C + COC1[CH]CCCC1 | 4.328 |
| C-H | C=CC1CCC[CH]C1OC + hydrogen atom, [H] | 4.306 |
| C-H | C=CC1CC[CH]CC1OC + hydrogen atom, [H] | 4.301 |
| C-H | C=CC1C[CH]CCC1OC + hydrogen atom, [H] | 4.287 |
| C-H | C=CC1CCCC[C]1OC + hydrogen atom, [H] | 4.143 |
| C-H | [CH2]OC1CCCCC1C=C + hydrogen atom, [H] | 4.135 |
| C-O | C=CC1[CH]CCCC1 + methoxy radical, C[O] | 3.745 |
| C-O | C=CC1CCCCC1[O] + methyl radical, [CH3] | 3.611 |
| C-H | C=C[C]1CCCCC1OC + hydrogen atom, [H] | 3.596 |

### C=CC1CCCCC1OC(C)=O

| bond | radicals formed | bond dissociation enthalpy (eV) |
| --- | --- | --- |
| C-H | [CH]=CC1CCCCC1OC(C)=O + hydrogen atom, [H] | 4.827 |
| C-H | C=[C]C1CCCCC1OC(C)=O + hydrogen atom, [H] | 4.705 |
| C-O | C=CC1CCCCC1[O] + acetyl radical, C[C]=O | 4.383 |
| C-C | vinyl radical, [CH]=C + CC(=O)OC1[CH]CCCC1 | 4.371 |
| C-H | C=CC1CCC[CH]C1OC(C)=O + hydrogen atom, [H] | 4.363 |
| C-H | C=CC1CCCC[C]1OC(C)=O + hydrogen atom, [H] | 4.327 |
| C-H | C=CC1C[CH]CCC1OC(C)=O + hydrogen atom, [H] | 4.327 |
| C-H | C=CC1[CH]CCCC1OC(C)=O + hydrogen atom, [H] | 4.316 |
| C-H | C=CC1CC[CH]CC1OC(C)=O + hydrogen atom, [H] | 4.301 |
| C-H | [CH2]C(=O)OC1CCCCC1C=C + hydrogen atom, [H] | 4.279 |
| C-C | C=CC1CCCCC1O[C]=O + methyl radical, [CH3] | 4.074 |
| C-O | C=CC1[CH]CCCC1 + CC([O])=O | 3.955 |
| C-H | C=C[C]1CCCCC1OC(C)=O + hydrogen atom, [H] | 3.688 |

### C=CC1CCCCC1S(C)(=O)=O

| bond | radicals formed | bond dissociation enthalpy (eV) |
| --- | --- | --- |
| C-H | [CH]=CC1CCCCC1S(C)(=O)=O + hydrogen atom, [H] | 4.832 |
| C-H | C=[C]C1CCCCC1S(C)(=O)=O + hydrogen atom, [H] | 4.661 |
| C-H | [CH2]S(=O)(=O)C1CCCCC1C=C + hydrogen atom, [H] | 4.467 |
| C-H | C=CC1CC[CH]CC1S(C)(=O)=O + hydrogen atom, [H] | 4.307 |
| C-H | C=CC1C[CH]CCC1S(C)(=O)=O + hydrogen atom, [H] | 4.303 |
| C-H | C=CC1CCC[CH]C1S(C)(=O)=O + hydrogen atom, [H] | 4.297 |
| C-H | C=CC1[CH]CCCC1S(C)(=O)=O + hydrogen atom, [H] | 4.291 |
| C-C | vinyl radical, [CH]=C + CS(=O)(=O)C1[CH]CCCC1 | 4.284 |
| C-H | C=CC1CCCC[C]1S(C)(=O)=O + hydrogen atom, [H] | 4.173 |
| C-H | C=C[C]1CCCCC1S(C)(=O)=O + hydrogen atom, [H] | 3.542 |
| C-S | C=CC1[CH]CCCC1 + C[S](=O)=O | 3.077 |
| C-S | C=CC1CCCCC1[S](=O)=O + methyl radical, [CH3] | 3.035 |

### C=CC1CCCCC1c1ccccc1

| bond | radicals formed | bond dissociation enthalpy (eV) |
| --- | --- | --- |
| C-H | C=CC1CCCCC1c1cc[c]cc1 + hydrogen atom, [H] | 4.892 |
| C-H | C=CC1CCCCC1c1c[c]ccc1 + hydrogen atom, [H] | 4.870 |
| C-H | C=CC1CCCCC1c1[c]cccc1 + hydrogen atom, [H] | 4.847 |
| C-H | [CH]=CC1CCCCC1c1ccccc1 + hydrogen atom, [H] | 4.828 |
| C-H | C=[C]C1CCCCC1c1ccccc1 + hydrogen atom, [H] | 4.685 |
| C-C | C=CC1[CH]CCCC1 + phenyl radical, [c]1ccccc1 | 4.433 |
| C-C | vinyl radical, [CH]=C + [CH]1CCCCC1c1ccccc1 | 4.323 |
| C-H | C=CC1[CH]CCCC1c1ccccc1 + hydrogen atom, [H] | 4.305 |
| C-H | C=CC1CC[CH]CC1c1ccccc1 + hydrogen atom, [H] | 4.294 |
| C-H | C=CC1C[CH]CCC1c1ccccc1 + hydrogen atom, [H] | 4.292 |
| C-H | C=CC1CCC[CH]C1c1ccccc1 + hydrogen atom, [H] | 4.286 |
| C-H | C=CC1CCCC[C]1c1ccccc1 + hydrogen atom, [H] | 3.927 |
| C-H | C=C[C]1CCCCC1c1ccccc1 + hydrogen atom, [H] | 3.679 |